## Electron affinities of radicals (computed, gas phase, 298.15 K, from a machine-learned potential, ±0.6 kcal/mol)

radical: anion | electron affinity (kcal/mol)
- [O]Cc1cccc(CCCc2ccccc2)c1: [O-]Cc1cccc(CCCc2ccccc2)c1 | 54.2